Calculated isomers of C11H9FOS (gas phase, 298.15 K, machine-learned potential, ±3 kJ/mol)

| isomer | enthalpy above the lowest of these (kJ/mol) |
| --- | --- |
| CSc1ccc(-c2ccc(F)cc2)o1 | 0 |
| COc1ccc(-c2ccc(F)cc2)s1 | 14 |
| C=C/C=C(/C(=O)S)c1ccc(F)cc1 | 23 |
| C#CCC(=S)OCc1ccc(F)cc1 | 169 |